## Conformers of C[C@H](CO[C@@]12Cc3[nH]cnc3N[C@H]1CCCN2)c1cscn1 (computed, gas phase, atoms numbered as in the SMILES, hydrogens last, ±0.1 kcal/mol)

conformer	shape	ΔE (kcal/mol)
1	C1-C2-C3-O4 -56°; C2-C3-O4-C5 -147°; C3-O4-C5-C6 69°; C1-C2-C18-C19 18°; O4 on C5 axial; C6 on C5 equatorial; N12 on C13 equatorial	0.00
2	C1-C2-C3-O4 173°; C2-C3-O4-C5 165°; C3-O4-C5-C6 61°; C1-C2-C18-C19 -137°; O4 on C5 axial; C6 on C5 equatorial; N12 on C13 equatorial	1.07
3	C1-C2-C3-O4 178°; C2-C3-O4-C5 -107°; C3-O4-C5-C6 55°; C1-C2-C18-C19 -136°; O4 on C5 axial; C6 on C5 equatorial; N12 on C13 equatorial	1.10
4	C1-C2-C3-O4 61°; C2-C3-O4-C5 177°; C3-O4-C5-C6 63°; C1-C2-C18-C19 9°; O4 on C5 axial; C6 on C5 equatorial; N12 on C13 equatorial	2.63
5	C1-C2-C3-O4 61°; C2-C3-O4-C5 168°; C3-O4-C5-C6 58°; C1-C2-C18-C19 -117°; O4 on C5 axial; C6 on C5 equatorial; N12 on C13 equatorial	2.82